## Conformers, calculated (isolated molecules, atoms numbered as in the SMILES, hydrogens last, ±0.4 kJ/mol)

### C[C@@H]1CCC[C@H]2CCS[C@@]21C(=O)O

conformer: shape, relative energy (kJ/mol)
- 1: S9-C10-C11-O12 100°; C10-C11-O13-H29 175°; C1 on C2 axial; C7 on C6 equatorial; S9 on C10 equatorial; C11 on C10 axial, 0.0
- 2: S9-C10-C11-O12 -93°; C10-C11-O13-H29 -175°; C1 on C2 axial; C7 on C6 equatorial; S9 on C10 equatorial; C11 on C10 axial, 6.0
- 3: S9-C10-C11-O12 98°; C10-C11-O13-H29 174°, 17.7

### C[C@@H]1CCC[C@H]2CCS[C@]21C(=O)O

- 1: S9-C10-C11-O12 165°; C10-C11-O13-H29 7°; C1 on C2 equatorial; C7 on C6 axial; S9 on C10 equatorial; C11 on C10 axial, 0.0
- 2: S9-C10-C11-O12 -150°; C10-C11-O13-H29 -16°; C1 on C2 axial; C7 on C6 equatorial; S9 on C10 axial; C11 on C10 equatorial, 2.2
- 3: S9-C10-C11-O12 62°; C10-C11-O13-H29 -179°; C1 on C2 axial; C7 on C6 equatorial; S9 on C10 axial; C11 on C10 equatorial, 6.4
- 4: S9-C10-C11-O12 60°; C10-C11-O13-H29 178°; C1 on C2 equatorial; C7 on C6 axial; S9 on C10 equatorial; C11 on C10 axial, 7.6
- 5: S9-C10-C11-O12 -172°; C10-C11-O13-H29 -6°, 10.2

### CC(=O)C/N=C/CS(C)(=O)=O

- 1: C1-C2-C4-N5 161°; C2-C4-N5-C6 101°; N5-C6-C7-S8 109°; C6-C7-S8-C9 -66°, 0.0
- 2: C1-C2-C4-N5 30°; C2-C4-N5-C6 125°; N5-C6-C7-S8 -107°; C6-C7-S8-C9 69°, 7.1
- 3: C1-C2-C4-N5 156°; C2-C4-N5-C6 78°; N5-C6-C7-S8 -104°; C6-C7-S8-C9 70°, 8.2

### CS(=O)(=O)/C=C(/c1ccc(F)cc1)C1CC1

- 1: C1-S2-C5-C6 71°; C5-C6-C7-C8 68°; C5-C6-C14-C15 166°, 0.0
- 2: C1-S2-C5-C6 -152°; C5-C6-C7-C8 38°; C5-C6-C14-C15 -72°, 6.2